Calculated electron affinities of radicals (gas phase, 298.15 K, ±0.02 eV)

radical: anion | electron affinity (eV)
O=C[CH]SSCc1ccncc1: O=C[CH-]SSCc1ccncc1 | 2.652